Calculated isomers of C12H14O2 (isolated molecules, 298.15 K, ±0.01 eV):

{"isomer": "O=C(/C=C/CO)CCc1ccccc1", "delta_h_relative_to_the_lowest_isomer_listed_ev": 0.000}
{"isomer": "O=C(/C=C\\CO)CCc1ccccc1", "delta_h_relative_to_the_lowest_isomer_listed_ev": 0.039}